Computed conformers (gas phase, atoms numbered as in the SMILES, hydrogens last, ±0.1 kcal/mol):

**COB(O)[C@]1(OC)CC[C@H]1N(C)C**

conformer	shape	energy above the lowest (kcal/mol)
1	C1-O2-B3-O4 -177°; O2-B3-O4-H17 0°; O2-B3-C5-O6 51°; B3-C5-O6-C7 -172°; C9-C10-N11-C12 -66°	0.00
2	C1-O2-B3-O4 1°; O2-B3-O4-H17 180°; O2-B3-C5-O6 -19°; B3-C5-O6-C7 -62°; C9-C10-N11-C12 -67°	0.43
3	C1-O2-B3-O4 1°; O2-B3-O4-H17 -2°; O2-B3-C5-O6 -16°; B3-C5-O6-C7 -64°; C9-C10-N11-C12 170°	1.58
4	C1-O2-B3-O4 -2°; O2-B3-O4-H17 4°; O2-B3-C5-O6 -93°; B3-C5-O6-C7 -172°; C9-C10-N11-C12 171°	3.27

**COB(O)[C@]1([N+](=O)[O-])C[C@]1(F)S**

conformer	shape	energy above the lowest (kcal/mol)
1	C1-O2-B3-O4 -4°; O2-B3-O4-H16 -178°; O2-B3-C5-N6 150°; B3-C5-N6-O7 -138°; C9-C10-S12-H19 66°; hydrogen bond O4-H···O8 1.96 Å	0.00
2	C1-O2-B3-O4 4°; O2-B3-O4-H16 -176°; O2-B3-C5-N6 25°; B3-C5-N6-O7 61°; C9-C10-S12-H19 -149°	2.63
3	C1-O2-B3-O4 -4°; O2-B3-O4-H16 3°; O2-B3-C5-N6 -86°; B3-C5-N6-O7 11°; C9-C10-S12-H19 -139°	6.09
4	C1-O2-B3-O4 0°; O2-B3-O4-H16 -4°; O2-B3-C5-N6 -12°; B3-C5-N6-O7 70°; C9-C10-S12-H19 68°	7.23
5	C1-O2-B3-O4 -176°; O2-B3-O4-H16 179°; O2-B3-C5-N6 -75°; B3-C5-N6-O7 19°; C9-C10-S12-H19 -145°	7.42

**COB(O)[C@]1([N+](=O)[O-])C[C@@]1(F)S**

conformer	shape	energy above the lowest (kcal/mol)
1	C1-O2-B3-O4 3°; O2-B3-O4-H16 -172°; O2-B3-C5-N6 23°; B3-C5-N6-O7 67°; C9-C10-S12-H19 134°	0.00
2	C1-O2-B3-O4 4°; O2-B3-O4-H16 -174°; O2-B3-C5-N6 25°; B3-C5-N6-O7 66°; C9-C10-S12-H19 -64°	1.42
3	C1-O2-B3-O4 1°; O2-B3-O4-H16 -4°; O2-B3-C5-N6 -11°; B3-C5-N6-O7 -107°; C9-C10-S12-H19 135°	3.55
4	C1-O2-B3-O4 -4°; O2-B3-O4-H16 0°; O2-B3-C5-N6 165°; B3-C5-N6-O7 71°; C9-C10-S12-H19 135°	3.70

**COB(O)[C@H]1C[C@H]2SC[C@H](SC)C[C@@H]2NC[C@H]1C(=O)O**

conformer	shape	energy above the lowest (kcal/mol)
1	C1-O2-B3-O4 8°; O2-B3-O4-H24 -6°; O2-B3-C5-C6 13°; C9-C10-S11-C12 67°; C16-C17-C18-O19 134°; C6 on C7 equatorial; S11 on C10 equatorial; N15 on C14 equatorial	0.00
2	C1-O2-B3-O4 -14°; O2-B3-O4-H24 7°; O2-B3-C5-C6 166°; C9-C10-S11-C12 70°; C16-C17-C18-O19 -158°; C6 on C7 equatorial; S11 on C10 equatorial; N15 on C14 equatorial; hydrogen bond O20-H···N15 1.70 Å	0.19
3	C1-O2-B3-O4 0°; O2-B3-O4-H24 -173°; O2-B3-C5-C6 45°; C9-C10-S11-C12 170°; C16-C17-C18-O19 -136°; C6 on C7 equatorial; S11 on C10 equatorial; N15 on C14 equatorial; hydrogen bond O4-H···O19 1.90 Å	2.06
4	C1-O2-B3-O4 -7°; O2-B3-O4-H24 3°; O2-B3-C5-C6 180°; C9-C10-S11-C12 -72°; C16-C17-C18-O19 -16°; C6 on C7 equatorial; S11 on C10 equatorial; N15 on C14 equatorial; hydrogen bond N15-H···O19 2.27 Å	3.22
5	C1-O2-B3-O4 179°; O2-B3-O4-H24 176°; O2-B3-C5-C6 119°; C9-C10-S11-C12 -72°; C16-C17-C18-O19 93°; C6 on C7 equatorial; S11 on C10 equatorial; N15 on C14 equatorial; hydrogen bond O4-H···O19 2.02 Å	4.51